Bond strengths (computed, gas phase, 298.15 K, some bonds left out, machine-learned potential, ±2 kJ/mol)

**C=Cc1ccc(CN)nn1**

| bond | radicals formed | bond dissociation enthalpy (kJ/mol) |
| --- | --- | --- |
| C-C | vinyl radical, [CH]=C + NCc1cc[c]nn1 | 474.8 |
| C-H | C=Cc1c[c]c(CN)nn1 + hydrogen atom, [H] | 464.9 |
| C-H | [CH]=Cc1ccc(CN)nn1 + hydrogen atom, [H] | 463.3 |
| C-H | C=Cc1[c]cc(CN)nn1 + hydrogen atom, [H] | 460.3 |
| C-H | C=[C]c1ccc(CN)nn1 + hydrogen atom, [H] | 445.6 |
| N-H | C=Cc1ccc(C[NH])nn1 + hydrogen atom, [H] | 417.0 |
| C-C | C=Cc1cc[c]nn1 + [CH2]N | 394.7 |
| C-H | C=Cc1ccc([CH]N)nn1 + hydrogen atom, [H] | 315.9 |
| C-N | [CH2]c1ccc(C=C)nn1 + amino radical, [NH2] | 311.7 |

**FC(F)(F)c1ccc(-c2ccc[nH]2)cc1**

| bond | radicals formed | bond dissociation enthalpy (kJ/mol) |
| --- | --- | --- |
| C-C | FC(F)(F)c1cc[c]cc1 + [c]1ccc[nH]1 | 531.2 |
| C-H | FC(F)(F)c1ccc(-c2cc[c][nH]2)cc1 + hydrogen atom, [H] | 501.8 |
| C-H | FC(F)(F)c1ccc(-c2c[c]c[nH]2)cc1 + hydrogen atom, [H] | 500.6 |
| C-H | FC(F)(F)c1ccc(-c2[c]cc[nH]2)cc1 + hydrogen atom, [H] | 498.4 |
| C-F | fluorine atom, [F] + F[C](F)c1ccc(-c2ccc[nH]2)cc1 | 493.9 |
| C-H | FC(F)(F)c1[c]cc(-c2ccc[nH]2)cc1 + hydrogen atom, [H] | 477.1 |
| C-H | FC(F)(F)c1c[c]c(-c2ccc[nH]2)cc1 + hydrogen atom, [H] | 475.0 |
| C-C | F[C](F)F + [c]1ccc(-c2ccc[nH]2)cc1 | 465.3 |
| N-H | FC(F)(F)c1ccc(C2=CC=C[N]2)cc1 + hydrogen atom, [H] | 372.4 |

**CSCC(C)C1CC1**

| bond | radicals formed | bond dissociation enthalpy (kJ/mol) |
| --- | --- | --- |
| C-H | CSCC(C)C1[CH]C1 + hydrogen atom, [H] | 455.1 |
| C-H | CSCC(C)[C]1CC1 + hydrogen atom, [H] | 445.8 |
| C-H | [CH2]C(CSC)C1CC1 + hydrogen atom, [H] | 425.3 |
| C-C | C[CH]CSC + [CH]1CC1 | 402.5 |
| C-H | CSC[C](C)C1CC1 + hydrogen atom, [H] | 391.7 |
| C-H | CS[CH]C(C)C1CC1 + hydrogen atom, [H] | 389.8 |
| C-H | [CH2]SCC(C)C1CC1 + hydrogen atom, [H] | 389.3 |
| C-C | CSC[CH]C1CC1 + methyl radical, [CH3] | 356.4 |
| C-C | [CH2]SC + C[CH]C1CC1 | 331.0 |
| C-S | C[S] + [CH2]C(C)C1CC1 | 306.4 |
| C-S | methyl radical, [CH3] + CC(C[S])C1CC1 | 305.5 |

**CC(C)(CC(N)=O)C(F)(F)F**

| bond | radicals formed | bond dissociation enthalpy (kJ/mol) |
| --- | --- | --- |
| C-F | CC(C)(CC(N)=O)[C](F)F + fluorine atom, [F] | 534.1 |
| N-H | CC(C)(CC([NH])=O)C(F)(F)F + hydrogen atom, [H] | 470.4 |
| C-H | [CH2]C(C)(CC(N)=O)C(F)(F)F + hydrogen atom, [H] | 432.1 |
| C-N | CC(C)(C[C]=O)C(F)(F)F + amino radical, [NH2] | 413.0 |
| C-C | C[C](C)CC(N)=O + F[C](F)F | 408.4 |
| C-H | CC(C)([CH]C(N)=O)C(F)(F)F + hydrogen atom, [H] | 398.9 |
| C-C | methyl radical, [CH3] + C[C](CC(N)=O)C(F)(F)F | 368.8 |
| C-C | [CH2]C(C)(C)C(F)(F)F + N[C]=O | 364.2 |
| C-C | C[C](C)C(F)(F)F + [CH2]C(N)=O | 352.1 |

**O=C(NCBr)c1cccc(Cl)c1**

| bond | radicals formed | bond dissociation enthalpy (kJ/mol) |
| --- | --- | --- |
| C-H | O=C(NCBr)c1cc[c]c(Cl)c1 + hydrogen atom, [H] | 480.3 |
| C-H | O=C(NCBr)c1c[c]cc(Cl)c1 + hydrogen atom, [H] | 473.7 |
| C-H | O=C(NCBr)c1[c]c(Cl)ccc1 + hydrogen atom, [H] | 470.2 |
| C-H | O=C(NCBr)c1[c]ccc(Cl)c1 + hydrogen atom, [H] | 466.3 |
| N-H | O=C([N]CBr)c1cccc(Cl)c1 + hydrogen atom, [H] | 447.6 |
| C-C | O=[C]NCBr + Clc1c[c]ccc1 | 426.4 |
| C-Cl | O=C(NCBr)c1c[c]ccc1 + chlorine atom, [Cl] | 403.9 |
| C-N | O=[C]c1cccc(Cl)c1 + [NH]CBr | 401.7 |
| C-H | O=C(N[CH]Br)c1cccc(Cl)c1 + hydrogen atom, [H] | 399.3 |
| C-N | [NH]C(=O)c1cccc(Cl)c1 + [CH2]Br | 394.2 |
| C-Br | [CH2]NC(=O)c1cccc(Cl)c1 + bromine atom, [Br] | 266.4 |

**COC(=O)C(O)C(O)CCc1ccccc1**

| bond | radicals formed | bond dissociation enthalpy (kJ/mol) |
| --- | --- | --- |
| C-H | COC(=O)C(O)C(O)CCc1[c]cccc1 + hydrogen atom, [H] | 472.2 |
| C-H | COC(=O)C(O)C(O)CCc1cc[c]cc1 + hydrogen atom, [H] | 472.0 |
| C-H | COC(=O)C(O)C(O)CCc1c[c]ccc1 + hydrogen atom, [H] | 470.3 |
| O-H | COC(=O)C([O])C(O)CCc1ccccc1 + hydrogen atom, [H] | 464.2 |
| O-H | COC(=O)C(O)C([O])CCc1ccccc1 + hydrogen atom, [H] | 451.8 |
| C-C | [CH2]CC(O)C(O)C(=O)OC + phenyl radical, [c]1ccccc1 | 433.1 |
| C-O | methoxy radical, C[O] + O=[C]C(O)C(O)CCc1ccccc1 | 430.3 |
| C-H | COC(=O)C(O)C(O)[CH]Cc1ccccc1 + hydrogen atom, [H] | 416.8 |
| C-O | COC(=O)C(O)[CH]CCc1ccccc1 + hydroxyl radical, [OH] | 406.4 |
| C-H | COC(=O)C(O)[C](O)CCc1ccccc1 + hydrogen atom, [H] | 399.2 |
| C-O | COC(=O)[CH]C(O)CCc1ccccc1 + hydroxyl radical, [OH] | 384.5 |
| C-O | methyl radical, [CH3] + [O]C(=O)C(O)C(O)CCc1ccccc1 | 381.4 |
| C-C | CO[C]=O + O[CH]C(O)CCc1ccccc1 | 380.3 |
| C-C | COC(=O)C(O)[CH]O + [CH2]Cc1ccccc1 | 370.6 |
| C-H | COC(=O)C(O)C(O)C[CH]c1ccccc1 + hydrogen atom, [H] | 368.7 |
| C-H | COC(=O)[C](O)C(O)CCc1ccccc1 + hydrogen atom, [H] | 361.4 |
| C-C | [CH2]C(O)C(O)C(=O)OC + benzyl radical, [CH2]c1ccccc1 | 332.9 |
| C-C | COC(=O)[CH]O + O[CH]CCc1ccccc1 | 313.1 |

**N#CC(Cc1ccncc1)C(N)=O**

| bond | radicals formed | bond dissociation enthalpy (kJ/mol) |
| --- | --- | --- |
| N-H | N#CC(Cc1ccncc1)C([NH])=O + hydrogen atom, [H] | 485.2 |
| C-H | N#CC(Cc1[c]cncc1)C(N)=O + hydrogen atom, [H] | 477.6 |
| C-C | [C]#N + NC(=O)[CH]Cc1ccncc1 | 474.5 |
| C-H | N#CC(Cc1c[c]ncc1)C(N)=O + hydrogen atom, [H] | 449.7 |
| C-C | [CH2]C(C#N)C(N)=O + [c]1ccncc1 | 438.4 |
| C-N | N#CC([C]=O)Cc1ccncc1 + amino radical, [NH2] | 435.1 |
| C-H | N#CC([CH]c1ccncc1)C(N)=O + hydrogen atom, [H] | 384.8 |
| C-H | N#C[C](Cc1ccncc1)C(N)=O + hydrogen atom, [H] | 368.3 |
| C-C | N#C[CH]Cc1ccncc1 + N[C]=O | 335.0 |
| C-C | N#C[CH]C(N)=O + [CH2]c1ccncc1 | 292.5 |

**CS(=O)(=O)CC(O)CCO**

| bond | radicals formed | bond dissociation enthalpy (kJ/mol) |
| --- | --- | --- |
| O-H | CS(=O)(=O)CC([O])CCO + hydrogen atom, [H] | 453.0 |
| O-H | CS(=O)(=O)CC(O)CC[O] + hydrogen atom, [H] | 440.8 |
| C-H | [CH2]S(=O)(=O)CC(O)CCO + hydrogen atom, [H] | 436.5 |
| C-H | CS(=O)(=O)[CH]C(O)CCO + hydrogen atom, [H] | 423.6 |
| C-H | CS(=O)(=O)CC(O)[CH]CO + hydrogen atom, [H] | 422.4 |
| C-O | [CH2]CC(O)CS(C)(=O)=O + hydroxyl radical, [OH] | 398.2 |
| C-H | CS(=O)(=O)CC(O)C[CH]O + hydrogen atom, [H] | 397.0 |
| C-O | CS(=O)(=O)C[CH]CCO + hydroxyl radical, [OH] | 389.1 |
| C-H | CS(=O)(=O)C[C](O)CCO + hydrogen atom, [H] | 379.3 |
| C-C | [CH2]S(C)(=O)=O + O[CH]CCO | 376.6 |
| C-C | [CH2]C(O)CS(C)(=O)=O + [CH2]O | 373.4 |
| C-C | CS(=O)(=O)C[CH]O + [CH2]CO | 358.6 |
| C-S | C[S](=O)=O + [CH2]C(O)CCO | 311.9 |
| C-S | methyl radical, [CH3] + O=[S](=O)CC(O)CCO | 304.8 |